Bond lengths and angles of CO[C@H]1C[C@H]2CCC[C@H]21 (calculated, gas phase, atoms numbered as in the SMILES, hydrogens last)

| bond | length (Å) |
| --- | --- |
| C1-O2 | 1.411 |
| O2-C3 | 1.404 |
| C3-C4 | 1.531 |
| C4-C5 | 1.550 |
| C5-C6 | 1.524 |
| C6-C7 | 1.531 |
| C7-C8 | 1.532 |
| C8-C9 | 1.531 |
| C9-C3 | 1.554 |
| C9-C5 | 1.565 |

| angle | value (degrees) |
| --- | --- |
| C1-O2-C3 | 111.6 |
| O2-C3-C4 | 113.6 |
| O2-C3-C9 | 117.9 |
| C4-C3-C9 | 90.7 |
| C3-C4-C5 | 90.0 |
| C4-C5-C6 | 114.8 |
| C4-C5-C9 | 89.6 |
| C6-C5-C9 | 106.3 |
| C5-C6-C7 | 103.7 |
| C6-C7-C8 | 103.7 |
| C7-C8-C9 | 105.6 |
| C8-C9-C3 | 116.0 |
| C8-C9-C5 | 105.5 |
| C3-C9-C5 | 88.6 |